Electron affinities of radicals, calculated (gas phase, 298.15 K, ±2 kJ/mol):

radical	anion	electron affinity (kJ/mol)
COc1ccc(C([O])C=CC(C)(C)C)cc1	COc1ccc(C([O-])C=CC(C)(C)C)cc1	226.4
COc1ccc(C=CC(C)[O])cc1	COc1ccc(C=CC(C)[O-])cc1	211.9
CP(C)C([O])C=Cc1ccc(N)cc1	CP(C)C([O-])C=Cc1ccc(N)cc1	197.2
CP(C)C(O)C=Cc1ccc([NH])cc1	CP(C)C(O)C=Cc1ccc([NH-])cc1	200.3
[CH2]S(=O)(=O)C=CC(O)CO	[CH2-]S(=O)(=O)C=CC(O)CO	260.7
CS(=O)(=O)C=CC([O])CO	CS(=O)(=O)C=CC([O-])CO	311.9
CS(=O)(=O)C=CC(O)C[O]	CS(=O)(=O)C=CC(O)C[O-]	294.6
[CH2]S(=O)C(O)C=Cc1ccco1	[CH2-]S(=O)C(O)C=Cc1ccco1	215.1
CS(=O)[C](O)C=Cc1ccco1	CS(=O)[C-](O)C=Cc1ccco1	146.5
[CH2]C(=O)C=CC(O)SC	[CH2-]C(=O)C=CC(O)SC	269.5